# Vibrations (computed, gas phase, harmonic)

## CN[C@@H]1CCN[C@H](/C=N\O)C1, C7H15N3O

Vibrational wavenumbers, cm⁻¹: 49, 78, 114, 139, 157, 226, 244, 258, 329, 373, 402, 414, 454, 470, 480, 556, 598, 698, 792, 823, 844, 880, 898, 915, 932, 986, 994, 1021, 1080, 1111, 1123, 1143, 1152, 1169, 1172, 1193, 1236, 1263, 1284, 1297, 1309, 1338, 1349, 1353, 1388, 1399, 1410, 1414, 1461, 1477, 1491, 1494, 1495, 1507, 1512, 1528, 1713, 2900, 2944, 2967, 2974, 3033, 3048, 3085, 3086, 3091, 3110, 3128, 3176, 3518, 3518, 3846
Zero-point energy: 606.6 kJ/mol
Entropy at 298.15 K (vibrations below 60 cm^-1 counted as 60): 435.4 J/(mol K)
Rotational constants (GHz): 1.447, 0.760, 0.539

## NCc1cccc(C(=O)NCC(F)(F)F)c1, C10H11F3N2O

Vibrational wavenumbers, cm⁻¹: 19, 33, 47, 51, 55, 104, 152, 179, 245, 251, 269, 275, 318, 372, 393, 415, 442, 459, 495, 512, 537, 567, 603, 673, 676, 703, 757, 786, 825, 852, 858, 893, 925, 950, 992, 1006, 1013, 1017, 1066, 1079, 1116, 1169, 1180, 1183, 1194, 1208, 1238, 1286, 1296, 1322, 1339, 1342, 1348, 1425, 1430, 1468, 1477, 1514, 1519, 1567, 1639, 1652, 1662, 1744, 3001, 3060, 3082, 3152, 3173, 3188, 3197, 3216, 3505, 3594, 3668
Zero-point energy: 544.4 kJ/mol
Entropy at 298.15 K (vibrations below 60 cm^-1 counted as 60): 522.3 J/(mol K)
Rotational constants (GHz): 0.890, 0.262, 0.215

## CC[C@@]1(N)C[C@@H]2C[C@@H](Cl)C[C@H]2[C@@H](C(F)F)C1, C12H20ClF2N

Vibrational wavenumbers, cm⁻¹: 11, 61, 81, 98, 106, 120, 156, 170, 213, 233, 254, 274, 300, 308, 318, 350, 373, 401, 411, 471, 485, 514, 522, 563, 614, 682, 694, 723, 788, 806, 827, 870, 883, 892, 940, 944, 952, 974, 1007, 1008, 1031, 1060, 1075, 1082, 1086, 1117, 1121, 1126, 1141, 1154, 1171, 1178, 1187, 1216, 1237, 1263, 1284, 1292, 1304, 1315, 1328, 1331, 1343, 1347, 1356, 1364, 1377, 1384, 1392, 1401, 1411, 1413, 1420, 1430, 1482, 1487, 1494, 1501, 1505, 1511, 1515, 1653, 3016, 3020, 3024, 3040, 3044, 3045, 3050, 3058, 3060, 3065, 3073, 3093, 3103, 3104, 3111, 3118, 3119, 3125, 3474, 3564
Zero-point energy: 822.9 kJ/mol
Entropy at 298.15 K (vibrations below 60 cm^-1 counted as 60): 528.8 J/(mol K)
Rotational constants (GHz): 0.597, 0.322, 0.235

## CC[C@@]1(N)C[C@@H]2C[C@H](Cl)C[C@@H]2[C@@H](C(F)F)C1, C12H20ClF2N

Vibrational wavenumbers, cm⁻¹: 42, 58, 67, 85, 109, 146, 161, 207, 223, 238, 255, 286, 292, 308, 346, 353, 356, 405, 425, 460, 466, 519, 551, 569, 644, 681, 697, 733, 782, 813, 831, 850, 886, 897, 926, 938, 950, 973, 985, 1009, 1014, 1044, 1066, 1076, 1081, 1098, 1107, 1121, 1128, 1152, 1162, 1183, 1190, 1214, 1239, 1273, 1276, 1282, 1302, 1312, 1319, 1328, 1330, 1342, 1358, 1365, 1383, 1387, 1394, 1401, 1414, 1415, 1422, 1438, 1481, 1484, 1491, 1498, 1511, 1512, 1514, 1653, 3008, 3016, 3023, 3035, 3040, 3045, 3056, 3057, 3064, 3071, 3072, 3087, 3107, 3111, 3119, 3120, 3125, 3139, 3477, 3566
Zero-point energy: 823.1 kJ/mol
Entropy at 298.15 K (vibrations below 60 cm^-1 counted as 60): 525.7 J/(mol K)
Rotational constants (GHz): 0.561, 0.376, 0.283

## CC[C@@]1(N)C[C@@H]2C[C@H](Cl)C[C@H]2[C@H](C(F)F)C1, C12H20ClF2N

Vibrational wavenumbers, cm⁻¹: 21, 64, 66, 83, 98, 135, 157, 211, 227, 261, 276, 289, 293, 306, 318, 346, 386, 392, 419, 431, 479, 530, 548, 573, 585, 617, 668, 701, 754, 791, 839, 868, 883, 898, 937, 946, 963, 996, 1023, 1044, 1051, 1064, 1076, 1080, 1089, 1102, 1114, 1136, 1140, 1150, 1171, 1180, 1194, 1200, 1237, 1261, 1268, 1288, 1289, 1301, 1310, 1316, 1324, 1338, 1348, 1363, 1375, 1383, 1389, 1404, 1413, 1414, 1415, 1444, 1483, 1488, 1492, 1496, 1499, 1510, 1521, 1654, 2975, 2997, 3002, 3012, 3023, 3041, 3043, 3044, 3060, 3075, 3078, 3081, 3092, 3110, 3112, 3130, 3133, 3144, 3478, 3566
Zero-point energy: 821.8 kJ/mol
Entropy at 298.15 K (vibrations below 60 cm^-1 counted as 60): 528.3 J/(mol K)
Rotational constants (GHz): 0.531, 0.347, 0.239